Conformers, calculated (isolated molecules, atoms numbered as in the SMILES, hydrogens last, from a machine-learned potential, ±0.4 kJ/mol):

**CN(C)c1cc(CO)ccn1**

| conformer | shape | energy above the lowest (kJ/mol) |
| --- | --- | --- |
| 1 | C1-N2-C4-C5 -14°; C5-C6-C7-O8 143°; C6-C7-O8-H21 -57° | 0.00 |
| 2 | C1-N2-C4-C5 165°; C5-C6-C7-O8 1°; C6-C7-O8-H21 -179° | 1.26 |
| 3 | C1-N2-C4-C5 163°; C5-C6-C7-O8 -154°; C6-C7-O8-H21 -172° | 4.26 |

**CN(C)c1ccnc(C(C)(C)C)c1**

| conformer | shape | energy above the lowest (kJ/mol) |
| --- | --- | --- |
| 1 | C1-N2-C4-C5 -166°; N7-C8-C9-C10 -179° | 0.00 |
| 2 | C1-N2-C4-C5 -165°; N7-C8-C9-C10 2° | 4.48 |
| 3 | C1-N2-C4-C5 -167°; N7-C8-C9-C10 26° | 4.56 |

**COC(=O)c1cc(C#N)ccn1**

| conformer | shape | energy above the lowest (kJ/mol) |
| --- | --- | --- |
| 1 | C1-O2-C3-O4 0°; O2-C3-C5-C6 -180° | 0.00 |
| 2 | C1-O2-C3-O4 0°; O2-C3-C5-C6 -1° | 4.94 |